**Computed electron affinities of radicals (isolated molecules, 298.15 K, ±2 kJ/mol)**

radical	anion	electron affinity (kJ/mol)
O=C1[CH]CC([N+](=O)[O-])CC1C(F)(F)F	O=C1[CH-]CC([N+](=O)[O-])CC1C(F)(F)F	249
O=C1CCC([N+](=O)[O-])C[C]1C(F)(F)F	O=C1CCC([N+](=O)[O-])C[C-]1C(F)(F)F	286
O=C1[CH]CC([N+](=O)[O-])CC1C1CC1	O=C1[CH-]CC([N+](=O)[O-])CC1C1CC1	214
O=C1CCC([N+](=O)[O-])C[C]1C1CC1	O=C1CCC([N+](=O)[O-])C[C-]1C1CC1	194